**Calculated conformers of COc1ccc(/C=C\C=C/Cl)cc1 (isolated molecules, atoms numbered as in the SMILES, hydrogens last, ±0.4 kJ/mol)**

conformer  shape                                                 relative energy (kJ/mol)
1          C1-O2-C3-C4 0°; C5-C6-C7-C8 -40°; C7-C8-C9-C10 173°   0.0
2          C1-O2-C3-C4 -1°; C5-C6-C7-C8 143°; C7-C8-C9-C10 174°  0.1